Effects of one substituent (calculated, isolated molecules, 298.15 K, machine-learned potential, ±0.02 eV)

Bond dissociation enthalpy

| substituent | molecule | product | bond dissociation enthalpy (eV) |
| --- | --- | --- | --- |
| silyl | N#CCCC([SiH3])CN | N#CCC[C]([SiH3])CN + [H] | 4.126 |
| H | N#CCCCCN | N#CCC[CH]CN + [H] | 4.307 |
| cyclopropyl | N#CCCC(CN)C1CC1 | N#CCC[C](CN)C1CC1 + [H] | 4.195 |
| methyl | CC(CN)CCC#N | C[C](CN)CCC#N + [H] | 4.190 |
| carboxymethyl | N#CCCC(CN)CC(=O)O | N#CCC[C](CN)CC(=O)O + [H] | 4.196 |
| 4-chlorophenyl | N#CCCC(CN)c1ccc(Cl)cc1 | N#CCC[C](CN)c1ccc(Cl)cc1 + [H] | 3.873 |

| substituent | molecule | product | bond dissociation enthalpy (eV) |
| --- | --- | --- | --- |
| formyl | formyloxirane, O=CC1CO1 | O=CC1[CH]O1 + [H] | 4.505 |
| 2-oxopropyl | (2-oxopropyl)oxirane, CC(=O)CC1CO1 | CC(=O)CC1[CH]O1 + [H] | 4.503 |
| 4-methylphenyl | (4-methylphenyl)oxirane, Cc1ccc(C2CO2)cc1 | Cc1ccc(C2[CH]O2)cc1 + [H] | 4.483 |
| phenoxy | phenoxyoxirane, c1ccc(OC2CO2)cc1 | [CH]1OC1Oc1ccccc1 + [H] | 4.502 |
| cyano | cyanooxirane, N#CC1CO1 | N#CC1[CH]O1 + [H] | 4.544 |
| carboxymethyl | carboxymethyloxirane, O=C(O)CC1CO1 | O=C(O)CC1[CH]O1 + [H] | 4.501 |
| ethynyl | ethynyloxirane, C#CC1CO1 | C#CC1[CH]O1 + [H] | 4.503 |
| nitro | nitrooxirane, O=[N+]([O-])C1CO1 | O=[N+]([O-])C1[CH]O1 + [H] | 4.573 |
| allyl | allyloxirane, C=CCC1CO1 | C=CCC1[CH]O1 + [H] | 4.498 |
| H | ethylene oxide, C1CO1 | [CH]1CO1 + [H] | 4.506 |
| 4-aminophenyl | (4-aminophenyl)oxirane, Nc1ccc(C2CO2)cc1 | Nc1ccc(C2[CH]O2)cc1 + [H] | 4.468 |
| fluoromethyl | fluoromethyloxirane, FCC1CO1 | FCC1[CH]O1 + [H] | 4.480 |
| methoxycarbonyl | methoxycarbonyloxirane, COC(=O)C1CO1 | COC(=O)C1[CH]O1 + [H] | 4.522 |
| methoxymethyl | methoxymethyloxirane, COCC1CO1 | COCC1[CH]O1 + [H] | 4.491 |
| hydroxymethyl | hydroxymethyloxirane, OCC1CO1 | OCC1[CH]O1 + [H] | 4.536 |
| methylsulfonyl | methylsulfonyloxirane, CS(=O)(=O)C1CO1 | CS(=O)(=O)C1[CH]O1 + [H] | 4.574 |
| acetamido | acetamidooxirane, CC(=O)NC1CO1 | CC(=O)NC1[CH]O1 + [H] | 4.453 |
| acetoxy | acetoxyoxirane, CC(=O)OC1CO1 | CC(=O)OC1[CH]O1 + [H] | 4.513 |
| hydroxy | hydroxyoxirane, OC1CO1 | OC1[CH]O1 + [H] | 4.425 |
| 2-hydroxyethyl | (2-hydroxyethyl)oxirane, OCCC1CO1 | OCCC1[CH]O1 + [H] | 4.514 |

Hydrogenation of the C=C bond with [H][H]

| substituent | molecule | product | reaction enthalpy (eV) |
| --- | --- | --- | --- |
| fluoro | N#CC1=CC(F)C1 | N#CC1CC(F)C1 | -1.463 |
| H | N#CC1=CCC1 | N#CC1CCC1 | -1.353 |
| 4-pyridyl | N#CC1=CC(c2ccncc2)C1 | N#CC1CC(c2ccncc2)C1 | -1.383 |
| methylthio | CSC1C=C(C#N)C1 | CSC1CC(C#N)C1 | -1.371 |
| methyl | CC1C=C(C#N)C1 | CC1CC(C#N)C1 | -1.379 |
| cyclobutyl | N#CC1=CC(C2CCC2)C1 | N#CC1CC(C2CCC2)C1 | -1.371 |
| amino | N#CC1=CC(N)C1 | N#CC1CC(N)C1 | -1.414 |
| methoxymethyl | COCC1C=C(C#N)C1 | COCC1CC(C#N)C1 | -1.398 |
| acetyl | CC(=O)C1C=C(C#N)C1 | CC(=O)C1CC(C#N)C1 | -1.391 |